Calculated positions (Å), relaxed molecules. Atoms in the order of the SMILES, hydrogens last

{"atoms": ["C", "O", "O", "C", "S", "C", "O", "O", "H", "H", "H", "H", "H", "H", "H", "H"],
 "positions": [[1.41, -1.823, 0.581], [1.492, -0.485, 0.114], [1.083, 0.324, 1.257], [0.279, 1.325, 0.732], [-1.322, 0.756, 0.11], [-1.048, 0.313, -1.577], [-1.692, -0.424, 0.833], [-2.158, 1.923, 0.121], [0.387, -2.068, 0.855], [1.742, -2.425, -0.262], [2.081, -1.972, 1.426], [0.771, 1.89, -0.062], [0.026, 1.981, 1.564], [-0.692, 1.184, -2.119], [-2.023, 0.008, -1.953], [-0.337, -0.504, -1.62]]}

SMILES: COOCS(C)(=O)=O

---

{"atoms": ["N", "C", "C", "C", "C", "C", "C", "O", "C", "C", "F", "C", "C", "H", "H", "H", "H", "H", "H", "H", "H"],
 "positions": [[-3.116, -1.462, -3.79], [-2.504, -1.201, -2.842], [-1.744, -0.879, -1.669], [-0.547, -1.548, -1.41], [0.188, -1.23, -0.277], [-0.264, -0.248, 0.601], [0.507, 0.108, 1.819], [1.781, -0.512, 1.992], [1.746, 0.899, 1.779], [2.349, 1.37, 0.493], [1.972, 2.69, 0.296], [-1.468, 0.409, 0.343], [-2.206, 0.102, -0.789], [-0.202, -2.31, -2.094], [1.114, -1.744, -0.06], [-0.077, 0.17, 2.732], [1.995, 1.496, 2.65], [1.998, 0.779, -0.35], [3.436, 1.334, 0.543], [-1.823, 1.168, 1.026], [-3.134, 0.613, -0.997]]}

SMILES: N#Cc1ccc([C@H]2O[C@H]2CF)cc1

---

{"atoms": ["C", "S", "O", "C", "C", "C", "C", "C", "O", "C", "H", "H", "H", "H", "H", "H", "H", "H", "H", "H"],
 "positions": [[1.137, -2.583, 0.755], [-0.292, -1.64, 1.293], [-1.465, -2.174, 0.556], [0.124, -0.048, 0.505], [-0.947, 0.941, 0.955], [-0.872, 2.231, 0.197], [-0.269, 2.355, -0.993], [0.346, 1.199, -1.667], [0.95, 1.316, -2.715], [0.162, -0.154, -1.011], [2.045, -2.102, 1.115], [1.134, -2.668, -0.328], [1.038, -3.569, 1.202], [1.098, 0.247, 0.908], [-0.857, 1.134, 2.024], [-1.933, 0.492, 0.799], [-1.346, 3.094, 0.646], [-0.221, 3.3, -1.516], [0.959, -0.799, -1.372], [-0.791, -0.572, -1.351]]}

SMILES: C[S@](=O)[C@@H]1CC=CC(=O)C1

---

{"atoms": ["O", "C", "C", "C", "O", "C", "F", "F", "F", "H", "H", "H", "H", "H", "H", "H"],
 "positions": [[2.143, 0.86, -0.517], [1.774, -0.051, 0.51], [0.844, -1.073, -0.108], [-0.438, -0.46, -0.617], [-1.145, 0.045, 0.537], [-2.286, 0.68, 0.268], [-3.174, -0.098, -0.365], [-2.112, 1.76, -0.503], [-2.826, 1.074, 1.411], [2.63, 1.585, -0.125], [2.655, -0.556, 0.914], [1.268, 0.468, 1.326], [1.349, -1.55, -0.949], [0.611, -1.845, 0.626], [-1.061, -1.202, -1.112], [-0.231, 0.364, -1.296]]}

SMILES: OCCCOC(F)(F)F

---

{"atoms": ["C", "C", "O", "N", "C", "C", "C", "N", "C", "C", "O", "H", "H", "H", "H", "H", "H", "H", "H", "H", "H"],
 "positions": [[-0.848, 2.595, 0.796], [-0.376, 3.213, -0.486], [-0.104, 4.383, -0.633], [-0.265, 2.344, -1.567], [-0.49, 1.019, -1.499], [-0.723, -0.153, -1.337], [-0.926, -1.575, -1.053], [0.21, -2.204, -0.404], [0.515, -1.87, 0.883], [1.79, -2.46, 1.43], [-0.218, -1.164, 1.551], [-0.218, 1.754, 1.085], [-0.844, 3.359, 1.564], [-1.856, 2.201, 0.667], [0.06, 2.759, -2.425], [-1.787, -1.682, -0.396], [-1.137, -2.118, -1.971], [0.929, -2.603, -0.978], [1.533, -3.153, 2.228], [2.376, -2.984, 0.68], [2.383, -1.659, 1.863]]}

SMILES: CC(=O)NC#CCNC(C)=O

---

{"atoms": ["N", "C", "C", "O", "C", "O", "C", "C", "O", "H", "H", "H", "H", "H", "H", "H", "H", "H", "H", "H", "H", "H"],
 "positions": [[-0.357, -1.501, -1.142], [0.989, -1.504, -0.565], [1.09, -1.595, 0.954], [0.992, -0.343, 1.625], [-0.3, 0.131, 1.837], [-0.929, 0.604, 0.678], [-0.377, 1.826, 0.185], [-0.8, 2.008, -1.254], [-0.089, 1.193, -2.156], [-1.004, -1.037, -0.517], [-0.686, -2.441, -1.302], [1.513, -0.599, -0.875], [1.532, -2.347, -0.994], [0.335, -2.285, 1.349], [2.076, -1.973, 1.225], [-0.202, 0.933, 2.571], [-0.947, -0.663, 2.217], [0.712, 1.793, 0.245], [-0.749, 2.653, 0.799], [-1.88, 1.848, -1.329], [-0.595, 3.039, -1.54], [-0.323, 0.262, -2.013]]}

SMILES: NCCOCOCCO